# Calculated enthalpies of isomers of C13H15N3O4S (gas phase, 298.15 K, ±0.3 kcal/mol)

| isomer | enthalpy above the lowest of these (kcal/mol) |
| --- | --- |
| CS(=O)(=O)/C=C\[C@@H](Cc1cncc(NO)c1)c1cnoc1 | 1.1 |
| CS(=O)(=O)/C=C/[C@@H](Cc1cncc(NO)c1)c1cnoc1 | 0.0 |